Calculated reaction enthalpies from bond strengths (gas phase, 298.15 K, bond dissociation enthalpies in kJ/mol, ±2 kJ/mol):

C#Cc1ccnc(SC)n1 + S → C#Cc1ccnc(S)n1 + CS; broken C-S in C#Cc1ccnc(SC)n1 364, S-H in S 380; formed C-S in C#Cc1ccnc(S)n1 365, S-H in CS 360; ΔH 744 - 725 = 19 kJ/mol

CC(C)(C)c1cccc(CCS(C)(=O)=O)c1 + Cl → CC(C)(C)c1cccc(CCl)c1 + CS(C)(=O)=O; broken C-C in CC(C)(C)c1cccc(CCS(C)(=O)=O)c1 346, Cl-H in Cl 431; formed C-Cl in CC(C)(C)c1cccc(CCl)c1 300, C-H in CS(C)(=O)=O 438; ΔH 777 - 738 = 39 kJ/mol